One bond to hydrogen stretched or pressed: calculated positions (Å) and forces (kJ/mol/Å, ±0.9); atoms in the order of the SMILES, hydrogens last

molecule                          bond     relaxed length (Å)  length (Å)  force on H, away from its neighbour (kJ/mol/Å)  energy above the relaxed shape (kJ/mol)
N/N=C\C=C\OC(F)(F)F               N1–H11   1.006               0.926       457.9                                           16.9
CO[C@@H]1C(=O)NC(=O)[C@@H]1B(O)O  O12–H20  0.966               1.256       -500.5                                          103.0
Cc1ccc(N[C@@H](C(=O)O)P(C)C)cc1   C13–H29  1.089               0.959       614.6                                           35.2
CC(=O)CN[C@@H](Oc1ccccc1)C(=O)O   C9–H24   1.080               0.950       651.8                                           37.3
CC(C)CO/C=C/Oc1ccccc1             C3–H20   1.091               1.309       -373.7                                          50.0
COC[C@@H]1O[C@H]1OC(C)=O          C3–H14   1.090               1.199       -253.0                                          15.2

N/N=C\C=C\OC(F)(F)F

N1: at (0.077, -3.313, 0.066); force (-100.6, 419.1, 106.6)
N2: at (-0.354, -2.674, -1.082); force (-2.8, 4.7, 1.7)
C3: at (-0.415, -1.392, -1.058); force (-0.7, -0.8, -1.4)
C4: at (-0.082, -0.522, 0.058); force (-0.6, 3.1, 0.7)
C5: at (-0.068, 0.801, -0.099); force (-0.8, -0.3, -0.6)
O6: at (0.223, 1.617, 0.975); force (0.0, -1.2, 0.0)
C7: at (0.116, 2.943, 0.746); force (-1.5, -1.4, -3.4)
F8: at (0.938, 3.351, -0.222); force (0.6, 0.3, -0.1)
F9: at (-1.118, 3.289, 0.380); force (0.6, 0.3, 0.6)
F10: at (0.424, 3.572, 1.858); force (0.6, 1.1, 2.5)
H11: at (0.318, -4.178, -0.160); force (110.4, -430.8, -109.3)
H12: at (0.849, -2.850, 0.529); force (-6.1, 6.3, 2.6)
H13: at (-0.774, -0.934, -1.971); force (0.4, 0.5, 0.1)
H14: at (0.114, -0.934, 1.039); force (0.1, 0.0, -0.7)
H15: at (-0.270, 1.302, -1.036); force (0.4, -0.9, 0.7)

CO[C@@H]1C(=O)NC(=O)[C@@H]1B(O)O

C1: at (-0.123, -1.721, -1.985); force (-0.4, 0.3, 2.3)
O2: at (-0.400, -0.723, -1.013); force (2.4, -0.9, 0.9)
C3: at (0.719, -0.394, -0.217); force (-3.0, -0.7, 4.5)
C4: at (0.836, -1.476, 0.864); force (8.6, -4.7, -17.7)
O5: at (1.306, -2.580, 0.762); force (-4.1, 4.8, 5.8)
N6: at (0.193, -0.975, 1.986); force (-14.7, 17.8, 21.0)
C7: at (-0.199, 0.343, 1.858); force (39.1, -30.7, -52.2)
O8: at (-0.874, 0.944, 2.662); force (-43.7, 29.7, 28.0)
C9: at (0.382, 0.868, 0.565); force (3.3, -6.5, 0.2)
B10: at (-0.511, 1.959, -0.172); force (-34.1, 7.5, 48.3)
O11: at (-0.146, 2.314, -1.431); force (8.6, -0.1, -14.3)
O12: at (-1.541, 2.574, 0.451); force (-64.3, -141.1, 450.1)
H13: at (0.668, -1.383, -2.658); force (0.2, -0.2, -0.3)
H14: at (0.175, -2.661, -1.519); force (-0.4, 0.8, -1.0)
H15: at (-1.041, -1.862, -2.547); force (0.2, -0.5, 0.0)
H16: at (1.627, -0.326, -0.818); force (0.7, 0.6, 0.2)
H17: at (-0.034, -1.539, 2.790); force (0.3, -0.1, -1.7)
H18: at (1.318, 1.366, 0.847); force (-1.0, 0.6, 1.7)
H19: at (-0.711, 3.006, -1.783); force (-1.4, -0.4, 2.5)
H20: at (-1.667, 2.167, 1.633); force (103.5, 123.8, -478.4)

Cc1ccc(N[C@@H](C(=O)O)P(C)C)cc1

C1: at (3.002, 4.178, 0.653); force (-1.8, 0.2, 1.8)
C2: at (2.270, 2.867, 0.595); force (-1.9, -0.1, -1.4)
C3: at (2.488, 1.874, 1.551); force (-1.4, -0.8, -0.8)
C4: at (1.794, 0.675, 1.516); force (0.6, 2.5, -1.0)
C5: at (0.851, 0.432, 0.516); force (2.1, -0.3, 1.0)
N6: at (0.197, -0.822, 0.480); force (-1.3, -0.5, 0.4)
C7: at (-1.092, -0.906, -0.188); force (-1.5, -0.8, 2.3)
C8: at (-0.928, -1.145, -1.677); force (-0.7, 0.0, -1.0)
O9: at (-1.803, -0.944, -2.478); force (2.2, -0.1, 0.8)
O10: at (0.256, -1.659, -2.027); force (-2.2, 0.3, -2.1)
P11: at (-2.090, -2.282, 0.608); force (6.0, 7.4, -3.0)
C12: at (-1.589, -3.741, -0.384); force (-1.5, -2.6, 0.5)
C13: at (-3.726, -1.946, -0.137); force (355.0, 442.5, -145.9)
C14: at (0.622, 1.412, -0.447); force (0.5, 0.5, 1.0)
C15: at (1.330, 2.610, -0.399); force (1.6, -0.8, 2.4)
H16: at (2.453, 4.907, 1.252); force (1.2, -1.4, -1.2)
H17: at (3.133, 4.598, -0.342); force (0.0, 0.9, -0.9)
H18: at (3.986, 4.056, 1.103); force (0.9, 0.2, 0.2)
H19: at (3.214, 2.042, 2.336); force (0.2, -0.5, 0.2)
H20: at (1.985, -0.084, 2.265); force (0.3, -0.9, 0.9)
H21: at (0.169, -1.247, 1.397); force (0.5, 0.5, -0.6)
H22: at (-1.692, 0.001, -0.064); force (0.1, -0.1, -0.5)
H23: at (0.793, -1.666, -1.215); force (1.8, -0.6, 2.0)
H24: at (-2.193, -4.586, -0.052); force (0.5, 0.6, -0.1)
H25: at (-1.739, -3.599, -1.455); force (0.0, 0.2, 0.2)
H26: at (-0.545, -3.987, -0.194); force (0.5, 0.7, -0.6)
H27: at (-4.139, -1.031, 0.282); force (6.6, 8.8, -2.3)
H28: at (-3.664, -1.852, -1.221); force (6.2, 8.0, 1.4)
H29: at (-4.311, -2.670, 0.094); force (-373.6, -465.0, 148.2)
H30: at (-0.093, 1.255, -1.242); force (-0.4, 0.2, -0.8)
H31: at (1.142, 3.357, -1.159); force (-0.2, 1.1, -1.3)

CC(=O)CN[C@@H](Oc1ccccc1)C(=O)O

C1: at (0.088, -2.375, -3.082); force (0.2, 2.3, 1.0)
C2: at (-0.222, -1.052, -2.442); force (2.0, -2.3, -1.1)
O3: at (-1.282, -0.485, -2.583); force (-1.0, 0.8, 0.3)
C4: at (0.870, -0.451, -1.583); force (-2.8, -0.6, 2.6)
N5: at (0.548, 0.930, -1.270); force (-0.6, -1.4, -0.8)
C6: at (1.121, 1.432, -0.048); force (1.5, 1.7, 1.6)
O7: at (1.068, 0.563, 1.054); force (1.9, -0.8, -0.8)
C8: at (-0.148, 0.347, 1.645); force (-15.3, 3.1, 2.7)
C9: at (-0.144, -0.616, 2.654); force (-541.8, 291.6, -142.8)
C10: at (-1.314, -0.907, 3.335); force (-6.9, 8.0, -5.1)
C11: at (-2.500, -0.246, 3.018); force (0.0, -2.3, 1.5)
C12: at (-2.495, 0.710, 2.013); force (-2.0, -2.5, 2.9)
C13: at (-1.324, 1.013, 1.319); force (3.6, 3.7, -5.0)
C14: at (2.610, 1.760, -0.270); force (3.5, -0.3, 3.4)
O15: at (3.444, 1.726, 0.584); force (-3.8, 0.2, -3.1)
O16: at (2.863, 2.149, -1.528); force (0.9, 0.0, 0.2)
H17: at (0.773, -2.212, -3.915); force (-0.3, -0.2, 0.2)
H18: at (0.585, -3.039, -2.377); force (0.0, -0.1, 0.2)
H19: at (-0.826, -2.829, -3.452); force (-0.3, -0.4, -0.5)
H20: at (0.945, -1.075, -0.685); force (0.3, 0.3, -0.7)
H21: at (1.828, -0.529, -2.101); force (2.3, 0.4, -1.7)
H22: at (-0.458, 1.037, -1.311); force (-0.6, 0.5, 0.3)
H23: at (0.629, 2.381, 0.186); force (0.1, -1.1, -0.2)
H24: at (0.675, -1.050, 2.863); force (560.0, -300.2, 145.6)
H25: at (-1.301, -1.651, 4.119); force (0.6, -0.7, 0.1)
H26: at (-3.412, -0.476, 3.548); force (0.0, 0.8, -0.8)
H27: at (-3.407, 1.229, 1.755); force (0.3, 0.6, -0.2)
H28: at (-1.357, 1.767, 0.546); force (-0.7, -0.7, 1.0)
H29: at (2.035, 2.009, -2.020); force (-1.0, -0.2, -0.8)

CC(C)CO/C=C/Oc1ccccc1

C1: at (1.189, -3.568, -2.049); force (-3.6, -0.7, 2.8)
C2: at (2.004, -2.299, -1.841); force (-19.2, 3.3, -16.0)
C3: at (2.617, -1.819, -3.148); force (-225.0, 58.7, -205.7)
C4: at (1.121, -1.234, -1.227); force (-3.9, 3.1, -2.8)
O5: at (1.915, -0.097, -0.930); force (1.2, -2.2, -0.8)
C6: at (1.262, 0.949, -0.374); force (2.0, 3.7, 1.1)
C7: at (-0.044, 1.036, -0.114); force (-1.4, 0.9, 0.9)
O8: at (-0.538, 2.239, 0.349); force (-0.2, -2.6, 0.2)
C9: at (-1.358, 2.186, 1.445); force (0.0, -1.8, 0.3)
C10: at (-1.448, 1.082, 2.285); force (2.0, 3.2, -3.6)
C11: at (-2.306, 1.133, 3.382); force (-0.5, -4.2, 3.4)
C12: at (-3.058, 2.268, 3.645); force (-0.7, -0.6, 2.2)
C13: at (-2.949, 3.370, 2.799); force (-1.1, 1.0, 0.7)
C14: at (-2.105, 3.334, 1.701); force (2.1, 0.8, -3.3)
H15: at (0.366, -3.387, -2.744); force (2.2, 1.2, 1.0)
H16: at (1.808, -4.358, -2.470); force (1.5, -1.3, -1.3)
H17: at (0.767, -3.933, -1.113); force (0.8, 0.0, 0.0)
H18: at (2.807, -2.505, -1.128); force (4.2, 1.4, -4.6)
H19: at (3.280, -2.577, -3.564); force (-14.7, 2.0, -13.9)
H20: at (1.678, -1.577, -4.028); force (269.0, -68.3, 250.3)
H21: at (3.190, -0.904, -3.002); force (-15.8, 3.8, -13.1)
H22: at (0.324, -0.951, -1.927); force (3.0, -1.7, 0.9)
H23: at (0.654, -1.600, -0.307); force (0.4, -1.1, 2.3)
H24: at (1.920, 1.778, -0.159); force (-1.8, -1.8, -0.3)
H25: at (-0.774, 0.259, -0.294); force (0.7, 0.8, -0.1)
H26: at (-0.846, 0.205, 2.099); force (-0.2, -0.1, 0.2)
H27: at (-2.374, 0.274, 4.037); force (0.0, 2.4, -1.7)
H28: at (-3.718, 2.299, 4.499); force (0.2, 0.0, -0.6)
H29: at (-3.528, 4.262, 2.995); force (-0.3, 0.6, 0.2)
H30: at (-2.010, 4.176, 1.031); force (-0.5, -0.8, 1.0)

COC[C@@H]1O[C@H]1OC(C)=O

C1: at (-0.402, -3.086, -1.714); force (2.5, 1.1, 0.2)
O2: at (-1.620, -2.472, -1.332); force (-8.7, 9.2, 8.8)
C3: at (-1.480, -1.661, -0.192); force (-208.9, 58.4, 50.8)
C4: at (-0.658, -0.432, -0.444); force (-12.4, 5.2, 1.1)
O5: at (0.775, -0.542, -0.237); force (1.3, -2.8, 0.8)
C6: at (0.028, 0.262, 0.630); force (-2.8, 1.4, -4.5)
O7: at (0.191, 1.640, 0.467); force (1.5, -0.8, 1.4)
C8: at (1.103, 2.212, 1.306); force (-2.1, 2.6, -2.8)
C9: at (1.246, 3.670, 1.005); force (-0.7, 1.4, 0.4)
O10: at (1.693, 1.599, 2.149); force (1.5, -2.6, 2.6)
H11: at (0.334, -2.353, -2.047); force (-0.1, -0.4, 0.3)
H12: at (0.024, -3.653, -0.883); force (0.8, -1.2, 1.5)
H13: at (-0.636, -3.761, -2.531); force (-0.5, 0.0, -0.1)
H14: at (-2.589, -1.329, 0.119); force (234.6, -68.8, -65.1)
H15: at (-1.034, -2.223, 0.637); force (-7.5, 0.5, 3.0)
H16: at (-0.920, 0.152, -1.319); force (0.2, -1.0, 0.4)
H17: at (-0.004, -0.053, 1.663); force (0.3, -1.0, 2.0)
H18: at (1.761, 3.782, 0.053); force (-0.1, 0.1, -0.4)
H19: at (1.822, 4.146, 1.791); force (0.0, -0.5, -0.6)
H20: at (0.267, 4.134, 0.909); force (1.0, -0.6, 0.5)